# Geometry, calculated (isolated molecules, Å, at the energy minimum)

## C[S@@](=O)C/C=C/C(F)F, C5H8F2OS

Rotational constants (GHz): 2.891, 0.614, 0.586

17
C5H8F2OS
C -2.276 0.916 0.026
S -1.189 1.289 -1.356
O -0.159 2.218 -0.837
C -0.393 -0.359 -1.489
C 0.251 -0.780 -0.219
C 1.441 -0.318 0.159
C 2.070 -0.655 1.467
F 1.330 -1.562 2.155
F 3.296 -1.213 1.259
H -2.939 0.093 -0.239
H -1.670 0.676 0.896
H -2.855 1.816 0.213
H 0.334 -0.210 -2.287
H -1.161 -1.050 -1.835
H -0.300 -1.433 0.445
H 2.008 0.358 -0.468
H 2.213 0.213 2.110

## C[S@@](=O)C/C=C\C(F)F, C5H8F2OS

Rotational constants (GHz): 2.715, 0.770, 0.737

17
C5H8F2OS
C -1.776 1.036 1.433
S -0.057 1.463 1.137
O 0.747 0.406 1.795
C -0.017 1.111 -0.656
C -0.421 -0.288 -0.971
C 0.358 -1.368 -0.878
C 1.809 -1.382 -0.500
F 2.346 -2.572 -0.882
F 2.497 -0.410 -1.167
H -1.962 1.222 2.487
H -1.918 -0.019 1.210
H -2.422 1.665 0.822
H 1.014 1.320 -0.931
H -0.666 1.848 -1.129
H -1.455 -0.442 -1.251
H -0.058 -2.346 -1.080
H 1.985 -1.243 0.563

## C1CC[C@@H]2[C@@H](C1)CC[C@@H]1NCC[C@@H]21, C12H21N

Rotational constants (GHz): 1.506, 0.579, 0.439

34
C12H21N
C -3.118 -0.392 -0.982
C -2.170 -0.068 -2.132
C -0.951 0.701 -1.636
C -0.221 -0.061 -0.536
C -1.175 -0.377 0.628
C -2.394 -1.145 0.129
C -0.466 -1.120 1.762
C 0.782 -0.390 2.264
C 1.690 -0.129 1.083
N 2.863 0.694 1.342
C 3.358 1.127 0.017
C 2.135 1.030 -0.926
C 0.982 0.682 0.013
H -3.522 0.541 -0.577
H -3.968 -0.974 -1.343
H -1.838 -1.002 -2.596
H -2.690 0.501 -2.904
H -0.268 0.905 -2.464
H -1.269 1.672 -1.240
H 0.126 -1.017 -0.955
H -1.522 0.588 1.023
H -2.066 -2.120 -0.247
H -3.074 -1.342 0.961
H -0.181 -2.114 1.402
H -1.168 -1.276 2.585
H 1.286 -0.983 3.030
H 0.513 0.568 2.715
H 1.962 -1.103 0.636
H 3.575 0.191 1.853
H 3.741 2.144 0.083
H 4.169 0.491 -0.348
H 2.274 0.225 -1.651
H 1.971 1.951 -1.482
H 0.632 1.602 0.496

## C1CC[C@@H]2[C@@H](C1)CC[C@H]1NCC[C@@H]21, C12H21N

Rotational constants (GHz): 1.525, 0.580, 0.447

34
C12H21N
C -2.407 -0.167 -2.206
C -2.720 0.744 -1.025
C -1.957 0.297 0.216
C -0.450 0.230 -0.020
C -0.118 -0.643 -1.235
C -0.907 -0.204 -2.466
C 1.399 -0.664 -1.529
C 2.242 -0.091 -0.391
C 1.781 -0.623 0.951
N 2.554 -0.045 2.064
C 1.587 0.225 3.131
C 0.302 0.638 2.419
C 0.276 -0.305 1.212
H -2.761 -1.178 -1.984
H -2.939 0.167 -3.099
H -3.792 0.756 -0.824
H -2.433 1.770 -1.278
H -2.169 0.965 1.054
H -2.306 -0.699 0.510
H -0.096 1.249 -0.225
H -0.440 -1.661 -0.980
H -0.568 0.797 -2.755
H -0.676 -0.866 -3.304
H 1.715 -1.688 -1.734
H 1.598 -0.094 -2.439
H 3.297 -0.324 -0.543
H 2.156 1.000 -0.381
H 1.924 -1.707 0.962
H 2.934 0.842 1.754
H 1.976 0.974 3.818
H 1.421 -0.695 3.697
H 0.387 1.675 2.081
H -0.588 0.558 3.043
H -0.224 -1.234 1.505

## c1noc2c1CCS2, C5H5NOS

Rotational constants (GHz): 3.646, 1.698, 1.186

13
C5H5NOS
C -0.849 -1.697 -0.715
N -2.097 -1.754 -0.308
O -2.288 -0.610 0.506
C -1.136 0.049 0.520
C -0.177 -0.554 -0.223
C 1.159 0.109 -0.131
C 0.834 1.539 0.354
S -0.696 1.491 1.381
H -0.495 -2.488 -1.356
H 1.697 0.157 -1.076
H 1.794 -0.406 0.593
H 1.629 1.976 0.951
H 0.624 2.186 -0.495

## OCCC/C=C\c1cccs1, C9H12OS

Rotational constants (GHz): 1.557, 0.677, 0.606

23
C9H12OS
O 1.482 -1.475 0.214
C 1.860 -0.406 1.069
C 0.914 -0.241 2.248
C -0.521 0.086 1.821
C -0.614 1.437 1.184
C -0.671 1.721 -0.125
C -0.711 0.749 -1.221
C -1.433 -0.411 -1.364
C -1.175 -1.084 -2.589
C -0.266 -0.423 -3.365
S 0.275 1.013 -2.612
H 0.782 -1.164 -0.367
H 2.856 -0.651 1.434
H 1.933 0.527 0.504
H 1.300 0.549 2.899
H 0.912 -1.168 2.823
H -1.170 0.060 2.698
H -0.869 -0.696 1.150
H -0.558 2.282 1.863
H -0.647 2.763 -0.422
H -2.148 -0.750 -0.630
H -1.645 -2.010 -2.880
H 0.114 -0.707 -4.331